**Enthalpies of isomers (computed, isolated molecules, 298.15 K)**

**C6H5NO (±0.18 kcal/mol)**

isomer           ΔH relative to the lowest isomer listed (kcal/mol)
N#C/C=C\C=C\C=O  0.0
N#C/C=C/C=C/C=O  0.4
N#C/C=C\C=C/C=O  2.6
N#C/C=C/C=C\C=O  3.1

**C7H10O5S (±0.2 kcal/mol)**

isomer                         ΔH relative to the lowest isomer listed (kcal/mol)
CC(=O)OCOC(=O)/C=C/[S@@](C)=O  0.0
CC(=O)OCOC(=O)/C=C\[S@@](C)=O  2.2

**C8H15BO4 (±0.6 kcal/mol)**

isomer                          ΔH relative to the lowest isomer listed (kcal/mol)
COC(=O)[C@H]1CC[C@H](B(O)O)CC1  0.0
C=C[C@@H](OC(=O)CC(C)C)B(O)O    15.0

**C5H9ClFN (±0.18 kcal/mol)**

isomer          ΔH relative to the lowest isomer listed (kcal/mol)
CN(/C=C/CCl)CF  0.0
CN(/C=C\CCl)CF  3.4

**C14H16 (±0.2 kcal/mol)**

isomer                     ΔH relative to the lowest isomer listed (kcal/mol)
C(/C=C/C1CC1)=C\Cc1ccccc1  0.0
C(=C/Cc1ccccc1)/C=C/C1CC1  0.9
C(=C/C1CC1)/C=C/Cc1ccccc1  1.0
C(/C=C\C1CC1)=C/Cc1ccccc1  1.0

**C10H12ClN (±0.2 kcal/mol)**

isomer                  ΔH relative to the lowest isomer listed (kcal/mol)
C/N=C(\CCl)c1ccc(C)cc1  0.0
C/N=C(/CCl)c1ccc(C)cc1  0.0

**C6H8F2S (±0.19 kcal/mol)**

isomer              ΔH relative to the lowest isomer listed (kcal/mol)
FC(F)/C=C(\S)C1CC1  0.0
FC(F)/C=C(/S)C1CC1  1.2

**C15H18O (±0.7 kcal/mol)**

isomer                             ΔH relative to the lowest isomer listed (kcal/mol)
CC(=O)C[C@@H]1CCC=C1c1ccc(C)cc1    0.0
CC(=O)C[C@@H]1C=CCC[C@H]1c1ccccc1  1.7
CC(=O)C[C@@H]1CCC=C1Cc1ccccc1      2.2
C=C[C@@H]1CCC=C[C@H]1c1ccc(OC)cc1  27.9
C=CC[C@@H]1CCC=C1c1ccc(OC)cc1      28.2
C=CCC1=CCC[C@@H]1c1ccc(OC)cc1      29.9
C1=C(C2CCC2)[C@@H](Oc2ccccc2)CC1   31.9
COc1ccc([C@@H]2CCC=C2C2CC2)cc1     35.7
C=CC/C(=C\c1ccc(OC)cc1)C1CC1       52.2
C(/Oc1ccccc1)=C(/C1CCC1)C1CC1      56.6
COc1ccc([C@@H]2C=C(C3CCC3)C2)cc1   57.4
COc1ccc(/C(=C\C2CC2)C2CC2)cc1      58.0